Calculated conformers (gas phase, atoms numbered as in the SMILES, hydrogens last, ±0.004 eV):

CP(C)c1oc(Cl)nc1OCCNC(=O)c1cccnn1

conformer: shape | relative energy (eV)
1: C1-P2-C4-O5 -60°; N8-C9-O10-C11 -35°; C9-O10-C11-C12 -86°; O10-C11-C12-N13 60°; C11-C12-N13-C14 75° | 0.000
2: C1-P2-C4-O5 129°; N8-C9-O10-C11 11°; C9-O10-C11-C12 73°; O10-C11-C12-N13 57°; C11-C12-N13-C14 -100° | 0.096
3: C1-P2-C4-O5 51°; N8-C9-O10-C11 11°; C9-O10-C11-C12 87°; O10-C11-C12-N13 -67°; C11-C12-N13-C14 160°; hydrogen bond N13-H···N8 2.14 Å | 0.118
4: C1-P2-C4-O5 -135°; N8-C9-O10-C11 -21°; C9-O10-C11-C12 -176°; O10-C11-C12-N13 60°; C11-C12-N13-C14 -100° | 0.130
5: C1-P2-C4-O5 -143°; N8-C9-O10-C11 -17°; C9-O10-C11-C12 -165°; O10-C11-C12-N13 63°; C11-C12-N13-C14 -97° | 0.222

CP(C)c1ocnc1C(=O)NC=O

1: C1-P2-C4-O5 -116°; N7-C8-C9-O10 178°; C8-C9-N11-C12 -180°; C9-N11-C12-O13 -180° | 0.000
2: C1-P2-C4-O5 -129°; N7-C8-C9-O10 -179°; C8-C9-N11-C12 179°; C9-N11-C12-O13 -179° | 0.023
3: C1-P2-C4-O5 104°; N7-C8-C9-O10 -165°; C8-C9-N11-C12 9°; C9-N11-C12-O13 174° | 0.181

CP(C)c1oncc1NO

1: C1-P2-C4-O5 55°; C7-C8-N9-O10 60°; C8-N9-O10-H19 -130° | 0.000
2: C1-P2-C4-O5 74°; C7-C8-N9-O10 -140°; C8-N9-O10-H19 -109° | 0.059
3: C1-P2-C4-O5 -125°; C7-C8-N9-O10 25°; C8-N9-O10-H19 -124° | 0.167
4: C1-P2-C4-O5 -154°; C7-C8-N9-O10 -104°; C8-N9-O10-H19 -134° | 0.181

19
CP(C)c1oncc1NO conformer 1, 0.000 eV
C 0.18 -0.45 -2.53
P -0.89 0.06 -1.12
C -0.96 1.87 -1.42
C 0.32 0.02 0.21
O 1.48 0.73 0.14
N 2.21 0.54 1.31
C 1.52 -0.28 2.04
C 0.30 -0.65 1.39
N -0.64 -1.59 1.84
O -1.13 -1.17 3.13
H -0.39 -0.34 -3.45
H 1.08 0.16 -2.58
H 0.46 -1.49 -2.42
H 0.03 2.30 -1.54
H -1.46 2.35 -0.58
H -1.55 2.05 -2.31
H 1.89 -0.58 3.00
H -1.45 -1.56 1.23
H -1.02 -1.97 3.66

19
CP(C)c1oncc1NO conformer 2, 0.059 eV
C -0.74 -1.67 -1.29
P -0.62 -1.10 0.45
C -2.37 -0.67 0.77
C 0.04 0.57 0.17
O -0.77 1.56 -0.31
N -0.04 2.73 -0.43
C 1.17 2.44 -0.05
C 1.29 1.08 0.34
N 2.43 0.44 0.86
O 2.55 -0.88 0.31
H -1.29 -0.96 -1.91
H 0.26 -1.81 -1.69
H -1.26 -2.63 -1.31
H -2.94 -1.60 0.84
H -2.45 -0.15 1.73
H -2.80 -0.04 -0.01
H 1.93 3.21 -0.07
H 3.27 0.92 0.55
H 2.34 -1.44 1.06

19
CP(C)c1oncc1NO conformer 3, 0.167 eV
C 0.23 -2.22 -0.77
P -0.63 -1.65 0.75
C -2.13 -0.89 0.00
C 0.32 -0.14 1.10
O 0.86 -0.06 2.34
N 1.53 1.14 2.49
C 1.38 1.78 1.35
C 0.62 1.02 0.43
N 0.21 1.42 -0.85
O 1.10 2.41 -1.35
H -0.32 -3.07 -1.16
H 0.29 -1.46 -1.56
H 1.24 -2.54 -0.52
H -1.90 -0.15 -0.76
H -2.72 -0.43 0.79
H -2.72 -1.69 -0.45
H 1.83 2.74 1.22
H 0.30 0.64 -1.50
H 0.51 3.14 -1.55

19
CP(C)c1oncc1NO conformer 4, 0.181 eV
C 1.10 -0.78 -1.72
P -0.40 -1.50 -0.94
C -1.67 -0.32 -1.55
C -0.22 -0.86 0.76
O -0.81 -1.63 1.70
N -0.62 -1.07 2.96
C 0.07 0.02 2.75
C 0.36 0.21 1.38
N 1.11 1.26 0.80
O 0.19 2.18 0.15
H 1.21 0.28 -1.55
H 1.99 -1.29 -1.33
H 1.04 -0.98 -2.79
H -1.80 -0.48 -2.62
H -2.62 -0.54 -1.06
H -1.40 0.71 -1.36
H 0.34 0.64 3.59
H 1.51 1.81 1.54
H 0.62 2.33 -0.70

CP(C)c1onnc1C(=O)Oc1ccc(S(C)(=O)=O)cc1

1: C1-P2-C4-O5 -115°; N7-C8-C9-O10 177°; C8-C9-O11-C12 -179°; C9-O11-C12-C13 54°; C14-C15-S16-C17 -90° | 0.000
2: C1-P2-C4-O5 117°; N7-C8-C9-O10 -180°; C8-C9-O11-C12 -180°; C9-O11-C12-C13 -55°; C14-C15-S16-C17 -91° | 0.002
3: C1-P2-C4-O5 -118°; N7-C8-C9-O10 -179°; C8-C9-O11-C12 180°; C9-O11-C12-C13 128°; C14-C15-S16-C17 -89° | 0.004
4: C1-P2-C4-O5 116°; N7-C8-C9-O10 -179°; C8-C9-O11-C12 180°; C9-O11-C12-C13 -99°; C14-C15-S16-C17 91° | 0.012

CP(C)c1onnc1N[C@H]1NCO[C@H]1B(O)O

1: C1-P2-C4-O5 44°; N7-C8-N9-C10 -46°; C8-N9-C10-N11 173°; O13-C14-B15-O16 -165°; C14-B15-O16-H30 180°; hydrogen bond O17-H···O13 2.17 Å | 0.000
2: C1-P2-C4-O5 48°; N7-C8-N9-C10 -18°; C8-N9-C10-N11 90°; O13-C14-B15-O16 0°; C14-B15-O16-H30 0°; hydrogen bond N9-H···O17 2.08 Å; hydrogen bond O16-H···O13 2.10 Å | 0.044
3: C1-P2-C4-O5 -135°; N7-C8-N9-C10 -3°; C8-N9-C10-N11 83°; O13-C14-B15-O16 -179°; C14-B15-O16-H30 178°; hydrogen bond N9-H···O16 2.11 Å; hydrogen bond O17-H···O13 2.11 Å | 0.120
4: C1-P2-C4-O5 -65°; N7-C8-N9-C10 69°; C8-N9-C10-N11 62°; O13-C14-B15-O16 -163°; C14-B15-O16-H30 -175° | 0.227

CP(C)c1snc(C(F)(F)F)c1S[C@H]1CCCC[C@H]1CO

1: C1-P2-C4-S5 105°; N6-C7-C8-F9 -1°; C7-C12-S13-C14 84°; C12-S13-C14-C15 77°; C18-C19-C20-O21 50°; S13 on C14 axial; C20 on C19 equatorial | 0.000
2: C1-P2-C4-S5 107°; N6-C7-C8-F9 -22°; C7-C12-S13-C14 64°; C12-S13-C14-C15 56°; C18-C19-C20-O21 -175°; S13 on C14 axial; C20 on C19 equatorial | 0.053
3: C1-P2-C4-S5 -107°; N6-C7-C8-F9 -92°; C7-C12-S13-C14 -61°; C12-S13-C14-C15 148°; C18-C19-C20-O21 -66°; S13 on C14 axial; C20 on C19 equatorial | 0.087
4: C1-P2-C4-S5 4°; N6-C7-C8-F9 124°; C7-C12-S13-C14 83°; C12-S13-C14-C15 66°; C18-C19-C20-O21 -58°; S13 on C14 equatorial; C20 on C19 axial | 0.091
5: C1-P2-C4-S5 -106°; N6-C7-C8-F9 -118°; C7-C12-S13-C14 -109°; C12-S13-C14-C15 72°; C18-C19-C20-O21 -62°; S13 on C14 equatorial; C20 on C19 axial | 0.107